Conformers, calculated (gas phase, atoms numbered as in the SMILES, hydrogens last, from a machine-learned potential, ±0.4 kJ/mol)

**C[C@@]12N[C@@H](N)C[C@@H]1NC[C@@H]2[C@@H](CCc1ccccc1)B(O)O**

conformer	shape	ΔE (kJ/mol)
1	N3-C4-N5-H28 -65°; C9-C10-C11-C12 59°; C10-C11-C12-C13 -164°; C11-C12-C13-C14 -65°; C12-C13-C14-C15 102°	0.0
2	N3-C4-N5-H28 -66°; C9-C10-C11-C12 59°; C10-C11-C12-C13 56°; C11-C12-C13-C14 56°; C12-C13-C14-C15 -117°	5.2

**C[C@@]12N[C@@H](N)C[C@@H]1NC[C@H]2[C@@H](CCc1ccccc1)B(O)O**

conformer	shape	ΔE (kJ/mol)
1	N3-C4-N5-H28 79°; C9-C10-C11-C12 -73°; C10-C11-C12-C13 -84°; C11-C12-C13-C14 -62°; C12-C13-C14-C15 114°; hydrogen bond O21-H···N8 1.75 Å	0.0
2	N3-C4-N5-H28 68°; C9-C10-C11-C12 -178°; C10-C11-C12-C13 -179°; C11-C12-C13-C14 58°; C12-C13-C14-C15 61°	5.8
3	N3-C4-N5-H28 -145°; C9-C10-C11-C12 -74°; C10-C11-C12-C13 -63°; C11-C12-C13-C14 -55°; C12-C13-C14-C15 109°	16.7
4	N3-C4-N5-H28 176°; C9-C10-C11-C12 -173°; C10-C11-C12-C13 -166°; C11-C12-C13-C14 -63°; C12-C13-C14-C15 105°	23.9

**C[C@@]12N[C@@H](N)C[C@H]1NC[C@H]2[C@@H](CCc1ccccc1)B(O)O**

conformer	shape	ΔE (kJ/mol)
1	N3-C4-N5-H28 -64°; C9-C10-C11-C12 172°; C10-C11-C12-C13 65°; C11-C12-C13-C14 -176°; C12-C13-C14-C15 -85°	0.0
2	N3-C4-N5-H28 58°; C9-C10-C11-C12 177°; C10-C11-C12-C13 85°; C11-C12-C13-C14 -69°; C12-C13-C14-C15 111°	10.6
3	N3-C4-N5-H28 -159°; C9-C10-C11-C12 -179°; C10-C11-C12-C13 -167°; C11-C12-C13-C14 -67°; C12-C13-C14-C15 102°	15.1
4	N3-C4-N5-H28 -57°; C9-C10-C11-C12 -173°; C10-C11-C12-C13 -83°; C11-C12-C13-C14 179°; C12-C13-C14-C15 -99°	19.5
5	N3-C4-N5-H28 -174°; C9-C10-C11-C12 -66°; C10-C11-C12-C13 -174°; C11-C12-C13-C14 176°; C12-C13-C14-C15 -89°	29.6

**C[C@@]12N[C@@H](NC(=O)c3ncccn3)SC[C@@H]1NCC[C@@H]2N**

conformer	shape	ΔE (kJ/mol)
1	N3-C4-N5-C6 47°; C4-N5-C6-O7 -3°; N5-C6-C8-N9 0°; C19-C20-N21-H40 170°; hydrogen bond N3-H···O7 2.04 Å	0.0
2	N3-C4-N5-C6 -104°; C4-N5-C6-O7 -3°; N5-C6-C8-N9 -4°; C19-C20-N21-H40 154°; hydrogen bond N3-H···N21 2.22 Å	2.8
3	N3-C4-N5-C6 -66°; C4-N5-C6-O7 4°; N5-C6-C8-N9 -1°; C19-C20-N21-H40 -49°	14.3
4	N3-C4-N5-C6 -66°; C4-N5-C6-O7 -4°; N5-C6-C8-N9 176°; C19-C20-N21-H40 44°	15.0
5	N3-C4-N5-C6 -127°; C4-N5-C6-O7 3°; N5-C6-C8-N9 -179°; C19-C20-N21-H40 81°; C1 on C2 equatorial; C20 on C2 axial; N5 on C4 equatorial; N17 on C16 equatorial; C1 on C2 axial; N3 on C2 equatorial; C15 on C16 axial; N21 on C20 axial	20.7